Geometry, computed (gas phase, Å, at the energy minimum)

31
C8H15N5O2S
H -0.739 -2.364 3.046
N 3.358 0.425 -2.875
H -2.979 -1.151 1.415
N 2.242 0.168 -3.580
H -2.009 -2.629 -0.502
C 1.776 1.502 -1.947
N 1.275 0.826 -3.017
H -2.629 -2.835 1.729
H 0.648 -0.871 1.913
N -0.549 1.668 -0.634
H -1.911 -1.143 3.499
H 3.862 1.577 -1.138
C 3.117 1.249 -1.838
C -0.240 -0.406 2.364
S 0.781 2.530 -0.933
C -1.357 -0.611 -0.565
C -2.166 -1.874 1.503
H -1.002 -0.757 -1.588
C -0.439 0.406 0.093
C -1.274 -1.483 2.682
H -0.331 1.530 1.739
O 1.511 2.653 0.288
H -2.358 -0.172 -0.616
H -1.216 1.705 -1.391
H 0.093 0.053 3.295
H 4.224 0.001 -3.159
O 0.384 3.663 -1.692
C -1.453 -1.956 0.152
H -0.459 -2.396 0.267
N -0.759 0.647 1.491
H 0.599 0.045 -0.001
SMILES: O=S(=O)(N[C@@H]1CCCCCN1)c1c[nH]nn1

56
C18H33NO3S
C -2.053 1.052 -1.291
H -2.764 -1.463 -3.389
H 0.863 -1.892 2.484
C -1.391 0.004 1.466
H -2.115 2.324 -3.045
H -3.843 0.974 -4.283
S -0.036 -2.146 0.438
C -3.416 -1.436 -2.510
C -1.448 2.472 0.772
H -0.993 3.432 1.026
H -5.250 -0.555 -3.226
C 4.848 -1.181 2.052
H -3.983 -2.367 -2.527
O 2.300 0.005 1.106
C -3.798 1.017 -3.193
H 5.525 -1.668 2.755
H -0.766 -0.546 -1.912
C -1.489 -0.380 -1.108
H -2.474 -0.073 1.345
H -2.529 2.607 0.884
C 3.475 -1.828 2.223
H 0.237 0.072 0.082
O -1.016 -2.966 1.078
O 0.585 -2.543 -0.788
H 5.245 -1.392 1.055
H 2.818 1.411 -0.262
H -0.112 1.968 -0.873
C 4.855 0.324 2.326
H 3.089 -1.573 3.215
C 4.442 1.202 1.143
H 3.560 -2.914 2.176
H -3.005 1.106 -0.751
H -4.798 -0.073 -1.614
H 2.711 -1.792 0.202
H -1.144 -0.635 2.315
H 5.850 0.632 2.648
C -1.175 2.171 -0.704
H 0.121 1.457 1.843
H 3.692 -0.109 -0.404
C -4.395 -0.267 -2.611
H 4.158 2.186 1.517
C -0.971 1.436 1.783
H -1.680 0.672 -3.386
C -2.575 -1.453 -1.231
C 3.306 0.622 0.312
H -2.104 -2.432 -1.161
H 4.186 0.520 3.166
C -0.687 -0.496 0.201
H -1.394 3.086 -1.258
C -2.350 1.290 -2.784
H -4.423 1.862 -2.894
H -1.347 1.714 2.770
H 5.293 1.353 0.474
C 2.441 -1.412 1.191
H -3.252 -1.380 -0.374
N 1.179 -1.999 1.532
SMILES: O=S(=O)(N[C@@H]1CCCCCO1)[C@@H]1CCCC[C@H]2CCCCC[C@@H]21